Calculated conformers of CCOC(=N)CC1CC1 (isolated molecules, atoms numbered as in the SMILES, hydrogens last, ±0.4 kJ/mol)

| conformer | shape | energy above the lowest (kJ/mol) |
| --- | --- | --- |
| 1 | C1-C2-O3-C4 -180°; C2-O3-C4-N5 1°; O3-C4-C6-C7 -172°; C4-C6-C7-C8 -81° | 0.0 |
| 2 | C1-C2-O3-C4 -82°; C2-O3-C4-N5 -3°; O3-C4-C6-C7 -65°; C4-C6-C7-C8 -151° | 5.6 |
| 3 | C1-C2-O3-C4 180°; C2-O3-C4-N5 -1°; O3-C4-C6-C7 -88°; C4-C6-C7-C8 -35° | 7.2 |
| 4 | C1-C2-O3-C4 83°; C2-O3-C4-N5 -1°; O3-C4-C6-C7 -80°; C4-C6-C7-C8 81° | 7.4 |
| 5 | C1-C2-O3-C4 180°; C2-O3-C4-N5 -1°; O3-C4-C6-C7 -109°; C4-C6-C7-C8 -158° | 7.7 |